# Calculated conformers (gas phase, atoms numbered as in the SMILES, hydrogens last, ±0.1 kcal/mol)

## N#CC/C=C\C=N\c1ccc([N+](=O)[O-])cc1

conformer: shape | relative energy (kcal/mol)
1: C2-C3-C4-C5 -121°; C4-C5-C6-N7 -179°; C6-N7-C8-C9 45°; C10-C11-N12-O13 179° | 0.00
2: C2-C3-C4-C5 69°; C4-C5-C6-N7 5°; C6-N7-C8-C9 -49°; C10-C11-N12-O13 -1° | 0.28
3: C2-C3-C4-C5 160°; C4-C5-C6-N7 12°; C6-N7-C8-C9 137°; C10-C11-N12-O13 0° | 0.37

## O=CC[SiH2]c1ccncc1

1: O1-C2-C3-Si4 -95°; C2-C3-Si4-C5 82°; C3-Si4-C5-C6 148° | 0.00
2: O1-C2-C3-Si4 101°; C2-C3-Si4-C5 -68°; C3-Si4-C5-C6 -1° | 0.09
3: O1-C2-C3-Si4 -95°; C2-C3-Si4-C5 -179°; C3-Si4-C5-C6 -81° | 0.62
4: O1-C2-C3-Si4 -1°; C2-C3-Si4-C5 -180°; C3-Si4-C5-C6 89° | 1.54

## CC(C)CC(=O)/C=C(/O)CCl

1: C1-C2-C4-C5 70°; C2-C4-C5-O6 12°; C4-C5-C7-C8 -176°; C7-C8-O9-H22 -179°; C7-C8-C10-Cl11 177° | 0.00
2: C1-C2-C4-C5 68°; C2-C4-C5-O6 20°; C4-C5-C7-C8 178°; C7-C8-O9-H22 177°; C7-C8-C10-Cl11 -173° | 0.05
3: C1-C2-C4-C5 -60°; C2-C4-C5-O6 109°; C4-C5-C7-C8 177°; C7-C8-O9-H22 179°; C7-C8-C10-Cl11 -178° | 0.26
4: C1-C2-C4-C5 -64°; C2-C4-C5-O6 1°; C4-C5-C7-C8 179°; C7-C8-O9-H22 179°; C7-C8-C10-Cl11 -179° | 1.51